## Tautomeric equilibria (computed, isolated molecules, 298.15 K, from a machine-learned potential, ±0.4 kcal/mol)

| tautomer A | tautomer B | ΔH (A to B) (kcal/mol) | ΔG (A to B) (kcal/mol) |
| --- | --- | --- | --- |
| C=C(O)C(C)(C)CC=O | CC(=O)C(C)(C)CC=O | -12.8 | -13.7 |
| C=C(O)C(C)(C)C=CO | CC(=O)C(C)(C)CC=O | -21.8 | -22.3 |
| CC(=O)C(C)(C)C=CO | CC(=O)C(C)(C)CC=O | -10.0 | -9.6 |